Bond lengths and angles, computed (isolated molecules, atoms numbered as in the SMILES, hydrogens last)

C=CCOC(=S)CCF

bond	length (Å)
C1=C2	1.331
C2-C3	1.488
C3-O4	1.441
O4-C5	1.326
C5=S6	1.631
C5-C7	1.507
C7-C8	1.512
C8-F9	1.387
C1-H10	1.082
C1-H11	1.080
C2-H12	1.083
C3-H13	1.090
C3-H14	1.089
C7-H15	1.089
C7-H16	1.090
C8-H17	1.088
C8-H18	1.089

angle	value (degrees)
C1-C2-C3	122.8
C2-C3-O4	107.2
C3-O4-C5	117.8
O4-C5-S6	125.8
O4-C5-C7	110.5
S6-C5-C7	123.6
C5-C7-C8	111.7
C7-C8-F9	109.4

C=CCOC(=S)CCO

bond	length (Å)
C1=C2	1.331
C2-C3	1.488
C3-O4	1.443
O4-C5	1.339
C5=S6	1.629
C5-C7	1.501
C7-C8	1.530
C8-O9	1.412
C1-H10	1.082
C1-H11	1.080
C2-H12	1.083
C3-H13	1.089
C3-H14	1.090
C7-H15	1.086
C7-H16	1.092
C8-H17	1.095
C8-H18	1.088
O9-H19	0.961

angle	value (degrees)
C1-C2-C3	122.6
C2-C3-O4	107.0
C3-O4-C5	118.3
O4-C5-S6	124.9
O4-C5-C7	110.0
S6-C5-C7	125.1
C5-C7-C8	112.3
C7-C8-O9	113.5

C=CCOC(=S)CCl

bond	length (Å)
C1=C2	1.331
C2-C3	1.488
C3-O4	1.441
O4-C5	1.325
C5=S6	1.627
C5-C7	1.504
C7-Cl8	1.784
C1-H9	1.082
C1-H10	1.080
C2-H11	1.083
C3-H12	1.089
C3-H13	1.091
C7-H14	1.082
C7-H15	1.087

angle	value (degrees)
C1-C2-C3	122.8
C2-C3-O4	107.2
C3-O4-C5	117.8
O4-C5-S6	126.7
O4-C5-C7	110.1
S6-C5-C7	123.2
C5-C7-Cl8	110.2

C=CCOC(=S)Cc1ccc(C#N)cc1

bond	length (Å)
C1=C2	1.330
C2-C3	1.495
C3-O4	1.432
O4-C5	1.333
C5=S6	1.627
C5-C7	1.510
C7-C8	1.509
C8:C9	1.395
C9:C10	1.387
C10:C11	1.397
C11-C12	1.434
C12#N13	1.158
C11:C14	1.395
C14:C15	1.387
C15:C8	1.394
C1-H16	1.081
C1-H17	1.080
C2-H18	1.084
C3-H19	1.089
C3-H20	1.090
C7-H21	1.090
C7-H22	1.086
C9-H23	1.082
C10-H24	1.080
C14-H25	1.080
C15-H26	1.081

angle	value (degrees)
C1-C2-C3	125.6
C2-C3-O4	112.3
C3-O4-C5	119.2
O4-C5-S6	126.8
O4-C5-C7	109.1
S6-C5-C7	124.1
C5-C7-C8	109.2
C7-C8-C9	119.9
C7-C8-C15	120.7
C9-C8-C15	119.3
C8-C9-C10	120.6
C9-C10-C11	119.6
C10-C11-C12	120.0
C10-C11-C14	120.2

C=CCOC(=S)Cc1ccc(Cl)cc1

bond	length (Å)
C1=C2	1.330
C2-C3	1.495
C3-O4	1.431
O4-C5	1.333
C5=S6	1.628
C5-C7	1.509
C7-C8	1.510
C8:C9	1.394
C9:C10	1.389
C10:C11	1.389
C11-Cl12	1.731
C11:C13	1.388
C13:C14	1.390
C14:C8	1.393
C1-H15	1.080
C1-H16	1.081
C2-H17	1.084
C3-H18	1.090
C3-H19	1.089
C7-H20	1.090
C7-H21	1.086
C9-H22	1.082
C10-H23	1.080
C13-H24	1.080
C14-H25	1.082

angle	value (degrees)
C1-C2-C3	125.5
C2-C3-O4	112.2
C3-O4-C5	119.2
O4-C5-S6	126.7
O4-C5-C7	109.1
S6-C5-C7	124.2
C5-C7-C8	109.3
C7-C8-C9	120.0
C7-C8-C14	120.9
C9-C8-C14	119.0
C8-C9-C10	120.8
C9-C10-C11	119.1
C10-C11-Cl12	119.4
C10-C11-C13	121.1

C=CCOC(=S)Cc1ccc([N+](=O)[O-])cc1

bond	length (Å)
C1=C2	1.330
C2-C3	1.494
C3-O4	1.432
O4-C5	1.333
C5=S6	1.627
C5-C7	1.510
C7-C8	1.509
C8:C9	1.395
C9:C10	1.388
C10:C11	1.386
C11-N12	1.468
N12=O13	1.222
N12-O14	1.222
C11:C15	1.386
C15:C16	1.388
C16:C8	1.394
C1-H17	1.080
C1-H18	1.081
C2-H19	1.084
C3-H20	1.090
C3-H21	1.089
C7-H22	1.090
C7-H23	1.086
C9-H24	1.082
C10-H25	1.078
C15-H26	1.078
C16-H27	1.081

angle	value (degrees)
C1-C2-C3	125.6
C2-C3-O4	112.5
C3-O4-C5	119.1
O4-C5-S6	126.8
O4-C5-C7	109.1
S6-C5-C7	124.0
C5-C7-C8	109.2
C7-C8-C9	119.8
C7-C8-C16	120.7
C9-C8-C16	119.4
C8-C9-C10	120.7
C9-C10-C11	118.4
C10-C11-N12	118.9
C10-C11-C15	122.4